Heats of reaction (calculated, isolated molecules, 298.15 K, machine-learned potential, ±4 kJ/mol):

reaction: ΔH (kJ/mol) | ΔG (kJ/mol) | log10 K
CC(=O)Oc1cc(Cl)cc(C(=O)NCCN)c1 + Cl = CC(=O)Oc1cccc(C(=O)NCCN)c1 + ClCl: 120 | 117 | -20.5
CC(=O)O + O=C(NCF)c1cccc(O)c1 = CC(=O)Oc1cccc(C(=O)NCF)c1 + O: 9 | 15 | -2.6